Electron affinities of radicals, computed (isolated molecules, 298.15 K, from a machine-learned potential, ±0.5 kcal/mol)

radical: anion | electron affinity (kcal/mol)
- [NH]C(CF)CC1CC1: [NH-]C(CF)CC1CC1 | 29.4
- [NH]C(CF)Cc1ccccc1: [NH-]C(CF)Cc1ccccc1 | 32.5
- [NH]C(CO)Cc1ccccc1: [NH-]C(CO)Cc1ccccc1 | 36.9
- [NH]C(CO)C(F)(F)F: [NH-]C(CO)C(F)(F)F | 46.9
- NC([CH]C(=O)O)CF: NC([CH-]C(=O)O)CF | 49.9
- NC(C[O])Cc1ccccc1: NC(C[O-])Cc1ccccc1 | 52.1
- NC(C[O])C(F)(F)F: NC(C[O-])C(F)(F)F | 57.0
- NC(C[O])OC(F)(F)F: NC(C[O-])OC(F)(F)F | 58.7
- NC(CF)CC([O])=O: NC(CF)CC(=O)[O-] | 86.5